## Calculated conformers (isolated molecules, atoms numbered as in the SMILES, hydrogens last, ±0.4 kJ/mol)

### CN(C)c1cc(NC(=O)[C@H]2CCCCNC2)ccc1O

conformer	shape	energy above the lowest (kJ/mol)
1	C1-N2-C4-C5 -91°; C5-C6-N7-C8 4°; C6-N7-C8-O9 0°; N7-C8-C10-C11 -30°; C18-C19-O20-H43 -170°	0.0
2	C1-N2-C4-C5 -93°; C5-C6-N7-C8 176°; C6-N7-C8-O9 1°; N7-C8-C10-C11 120°; C18-C19-O20-H43 -170°	2.4
3	C1-N2-C4-C5 60°; C5-C6-N7-C8 180°; C6-N7-C8-O9 -2°; N7-C8-C10-C11 142°; C18-C19-O20-H43 -179°	2.5
4	C1-N2-C4-C5 -96°; C5-C6-N7-C8 1°; C6-N7-C8-O9 1°; N7-C8-C10-C11 -68°; C18-C19-O20-H43 -169°	2.8
5	C1-N2-C4-C5 -95°; C5-C6-N7-C8 -178°; C6-N7-C8-O9 0°; N7-C8-C10-C11 -33°; C18-C19-O20-H43 -168°	5.5

### [SiH3]/C=C/c1cccc([C@H]2CO2)c1

conformer	shape	energy above the lowest (kJ/mol)
1	C2-C3-C4-C5 178°; C7-C8-C9-C10 127°	0.0
2	C2-C3-C4-C5 -7°; C7-C8-C9-C10 130°	0.4
3	C2-C3-C4-C5 172°; C7-C8-C9-C10 -49°	0.4
4	C2-C3-C4-C5 1°; C7-C8-C9-C10 -51°	0.6

### [SiH3]/C=C\c1cccc([C@H]2CO2)c1

conformer	shape	energy above the lowest (kJ/mol)
1	C2-C3-C4-C5 -145°; C7-C8-C9-C10 133°	0.0
2	C2-C3-C4-C5 146°; C7-C8-C9-C10 -51°	1.1
3	C2-C3-C4-C5 145°; C7-C8-C9-C10 129°	1.3
4	C2-C3-C4-C5 -146°; C7-C8-C9-C10 -51°	1.4
5	C2-C3-C4-C5 34°; C7-C8-C9-C10 -49°	1.8